**Calculated isomers (isolated molecules, 298.15 K)**

C11H20NO3P (±0.3 kcal/mol):

isomer,relative enthalpy (kcal/mol)
COC(=O)[C@@]1(P(C)C)CN[C@H]2CCOC[C@@H]21,2.3
COC(=O)[C@@]1(P(C)C)CN[C@@H]2CCOC[C@H]21,1.5
COC(=O)[C@@]1(P(C)C)CN[C@H]2CCOC[C@H]21,1.2
COC(=O)[C@@]1(P(C)C)CN[C@@H]2CCOC[C@@H]21,0.0

C14H27FN2O (±0.3 kcal/mol):

isomer,relative enthalpy (kcal/mol)
CCO[C@@]12CCC[C@]1(F)N[C@@H](C(C)(C)C)CCN2,3.7
CCO[C@@]12CCC[C@]1(F)N[C@H](C(C)(C)C)CCN2,2.2
CCO[C@@]12CCC[C@@]1(F)N[C@@H](C(C)(C)C)CCN2,1.3
CCO[C@@]12CCC[C@@]1(F)N[C@H](C(C)(C)C)CCN2,0.0

C6H9BrO3 (±0.2 kcal/mol):

isomer,relative enthalpy (kcal/mol)
O=C(O)CC[C@@H](Br)[C@H]1CO1,1.5
O=C(O)CC[C@@H](Br)[C@@H]1CO1,0.0

C9H17N (±0.2 kcal/mol):

isomer,relative enthalpy (kcal/mol)
NC[C@@H]1CCC[C@@H]1C1CC1,0.9
NC[C@@H]1CCC[C@H]1C1CC1,0.0

C7H11BrS (±0.19 kcal/mol):

isomer,relative enthalpy (kcal/mol)
CS[C@@H]1CCC=C[C@@H]1Br,1.2
CS[C@@H]1CCC=C[C@H]1Br,0.0

C12H15NO3 (±0.3 kcal/mol):

isomer,relative enthalpy (kcal/mol)
CC(C)(C)[C@@H]1O[C@@H]1c1ccc([N+](=O)[O-])cc1,3.4
CC(C)(C)[C@@H]1O[C@H]1c1ccc([N+](=O)[O-])cc1,0.0

C10H6N6O2 (±0.8 kcal/mol):

isomer,relative enthalpy (kcal/mol)
C=Cc1cnc(/C=C/c2nnon2)c2nonc12,100.9
O=C(Oc1cncc2[nH]nnc12)c1cccnn1,18.1
O=C(Nc1cnco1)c1ccc2nnncc2n1,7.0
O=C(Oc1cnc[nH]1)c1ccnc2ncnnc12,0.0

C2H7BrN2O2S (±0.4 kcal/mol):

isomer,relative enthalpy (kcal/mol)
NCNS(=O)(=O)CBr,3.6
NCS(=O)(=O)NCBr,0.0